## Enthalpies of homolysis of CSc1ccc(SC)cc1 (computed, isolated molecules, 298.15 K, machine-learned potential, ±0.02 eV)

bond  radicals formed                          enthalpy of homolysis (eV)
C-S   methyl radical, [CH3] + CSc1ccc([S])cc1  2.816
C-S   C[S] + CSc1cc[c]cc1                      3.759
C-H   [CH2]Sc1ccc(SC)cc1 + hydrogen atom, [H]  4.060
C-H   CSc1[c]cc(SC)cc1 + hydrogen atom, [H]    4.855